Geometry, computed (isolated molecules, Å, at the energy minimum)

38
C15H17F2NS3
S -1.580 -5.628 -2.018
C -0.946 1.077 -0.052
C -0.044 0.026 0.665
H -0.134 -0.685 2.732
C -0.824 -2.391 -0.190
H 1.464 1.612 -1.714
C 0.097 3.792 -2.031
F 3.478 -1.081 0.721
C 2.241 -0.856 1.242
C 1.475 0.098 0.344
H -2.742 -0.135 -0.064
H 1.753 -1.821 1.370
H -0.620 4.596 -1.889
S -2.199 0.442 2.222
S -0.620 2.790 0.454
N -0.944 -4.132 -1.821
C -2.299 -5.716 -0.482
H -0.410 2.968 -2.536
C 0.673 3.326 -0.703
H 3.226 1.284 0.310
C -2.040 -4.558 0.196
C 2.153 1.470 0.324
C -0.492 -1.303 0.218
H 0.113 1.066 2.561
H 0.896 4.146 -2.686
H -3.035 1.589 0.271
H -0.874 0.986 -1.137
H 1.940 2.026 1.237
H -2.860 -6.574 -0.152
H 1.586 -0.330 -0.657
H 1.098 4.182 -0.173
F 2.436 -0.315 2.477
C -2.359 0.754 0.431
H -2.372 -4.325 1.194
C 1.773 2.288 -0.911
H 2.648 2.818 -1.292
C -0.395 0.196 2.153
C -1.261 -3.683 -0.612
SMILES: C[C@@H]1CC[C@@H](C(F)F)[C@@]2(C#Cc3ccsn3)CSC[C@H]2S1

38
C15H17F2NS3
C -0.083 -3.023 0.155
C -1.497 1.032 -1.996
H 3.595 6.188 0.169
H -0.757 -5.006 -1.564
C 3.390 5.132 0.104
H 0.672 -3.806 0.046
H -1.911 -4.118 -2.570
S 4.606 3.978 -0.171
C 2.366 3.089 0.066
H 0.024 -0.437 -1.617
C -2.058 1.104 0.602
H 1.228 -2.100 1.544
C 0.368 1.376 0.201
H -0.810 -3.388 0.886
S -2.688 1.881 -0.918
C 0.130 -0.179 2.570
H 1.110 0.289 2.487
H 1.236 4.967 0.391
C -0.776 -2.885 -1.194
H -2.264 -4.414 -0.865
C 0.592 -1.774 0.722
C 1.302 2.139 0.131
H -1.926 1.859 1.369
N 3.611 2.678 -0.147
F -0.726 0.734 3.104
H -2.773 0.359 0.948
C -0.399 -0.727 1.260
C 2.188 4.492 0.216
H -0.696 1.720 -2.265
H -1.340 -1.226 1.503
C -0.730 0.404 0.254
S -2.031 -1.568 -1.261
C -0.931 -0.129 -1.190
H -0.035 -2.633 -1.958
F 0.219 -1.192 3.476
C -1.471 -4.183 -1.577
H -1.998 0.686 -2.896
H 1.260 -1.319 -0.014
SMILES: C[C@@H]1CC[C@@H](C(F)F)[C@]2(C#Cc3ccsn3)CSC[C@@H]2S1

41
C12H17F5N4O2S
H 2.163 -0.491 -1.896
F 1.012 2.615 4.244
C 1.377 1.764 -1.048
F -4.113 -5.177 -1.475
H -1.493 1.318 -1.136
H 2.481 2.245 2.235
H -0.914 2.243 0.776
H 2.926 3.092 -1.775
C 0.450 1.606 2.183
O 0.641 -1.542 -2.469
C 1.674 2.213 1.503
C -2.208 -2.169 0.464
H 0.300 0.854 -2.656
C -0.794 0.212 0.556
F -3.630 -5.961 0.470
N -3.132 -3.083 0.371
H -1.346 -0.401 -1.433
C 2.139 1.445 0.264
H 3.092 1.444 -2.356
C 0.501 0.624 -1.603
N -0.702 1.422 1.322
H 0.025 -0.465 0.791
H 2.122 0.373 0.464
H 0.423 -2.311 -1.934
C -2.455 -4.086 -0.258
F -2.256 -6.227 -1.169
C -3.119 -5.386 -0.615
H 0.703 2.605 -0.861
C -0.005 2.444 3.361
H 3.188 1.697 0.103
S -2.342 -0.608 1.187
O -1.027 -2.551 -0.060
H 1.458 3.250 1.233
N 1.232 -0.642 -1.520
C 2.365 2.224 -2.122
C -0.865 0.444 -0.943
F -0.370 3.684 2.928
H 0.709 0.626 2.590
H 1.853 2.495 -3.045
H -0.855 2.008 3.882
N -1.211 -3.849 -0.556
SMILES: C[C@@H]1CC[C@@H](C(F)F)N[C@@H](Sc2nc(C(F)(F)F)no2)C[C@@H]1NO